**Bonds broken and formed (calculated, gas phase, 298.15 K, bond dissociation enthalpies in kcal/mol, ±0.5 kcal/mol)**

CCc1nc(N)cs1 + N (ammonia) → CN (methylamine) + Cc1nc(N)cs1: ΔH 11.2 kcal/mol
  broken: C-C in CCc1nc(N)cs1 74.8, N-H in N (ammonia) 107.2
  formed: C-N in CN (methylamine) 84.2, C-H in Cc1nc(N)cs1 86.6

O=C(CCO)OCF + Br (hydrogen bromide) → OCBr + CC(=O)OCF: ΔH 4.8 kcal/mol
  broken: C-C in O=C(CCO)OCF 84.9, Br-H in Br (hydrogen bromide) 87.2
  formed: C-Br in OCBr 68.7, C-H in CC(=O)OCF 98.6